Tautomeric equilibria, calculated (isolated molecules, 298.15 K, ±1.4 to 3 kJ/mol)

tautomer A	tautomer B	ΔH (A to B) (kJ/mol)	ΔG (A to B) (kJ/mol)	B at equilibrium (%)
CC(=O)Oc1cccc2ccc(C(C)(C)C)cc12	C=C(O)Oc1cccc2ccc(C(C)(C)C)cc12	100.0	102.5	<1
CS(=O)CCN=O	CS(=O)CC=NO	-66.1	-63.8	>99